## Calculated enthalpies of isomers (gas phase, 298.15 K, from a machine-learned potential, ±0.015 eV)

### C7H11FOS

isomer	enthalpy above the lowest of these (eV)
CC(=O)[C@H]1CSCC[C@@H]1F	0.000
F[C@H]1SC[C@@H]2COCC[C@@H]21	0.357
C[C@]12OC[C@H]1SCC[C@@H]2F	1.092
CO[C@H]1CCS[C@@H]1/C=C\F	1.362

### C12H12O4

isomer	enthalpy above the lowest of these (eV)
O=C[C@H](/C=C\Oc1ccccc1)CC(=O)O	0.000
O=C[C@H](/C=C/Oc1ccccc1)CC(=O)O	0.050